# Bond dissociation enthalpies of CC(=O)CC(=O)CCO, computed (gas phase, 298.15 K, ±2 kJ/mol)

bond: radicals formed | bond dissociation enthalpy (kJ/mol)
- O-H: CC(=O)CC(=O)CC[O] + hydrogen atom, [H] | 450.3
- C-H: [CH2]C(=O)CC(=O)CCO + hydrogen atom, [H] | 402.2
- C-O: [CH2]CC(=O)CC(C)=O + hydroxyl radical, [OH] | 400.4
- C-H: CC(=O)CC(=O)C[CH]O + hydrogen atom, [H] | 396.5
- C-H: CC(=O)CC(=O)[CH]CO + hydrogen atom, [H] | 391.1
- C-H: CC(=O)[CH]C(=O)CCO + hydrogen atom, [H] | 384.3
- C-C: CC(=O)C[C]=O + [CH2]CO | 363.7
- C-C: methyl radical, [CH3] + O=[C]CC(=O)CCO | 357.0
- C-C: [CH2]C(=O)CC(C)=O + [CH2]O | 346.9
- C-C: [CH2]C(C)=O + O=[C]CCO | 327.5
- C-C: acetyl radical, C[C]=O + [CH2]C(=O)CCO | 321.1